Calculated forces (±0.00018 hartree/bohr), one bond to hydrogen stretched or pressed. Atoms in the order of the SMILES, hydrogens last

| molecule | bond | relaxed length (bohr) | length (bohr) | force on H, away from its neighbour (hartree/bohr) | energy above the relaxed shape (hartree) |
| --- | --- | --- | --- | --- | --- |
| COCCC(=O)CC1CCC1 | C3–H16 | 2.070 | 2.485 | -0.0717 | 0.0184 |
| CC(C)c1cc(C=O)on1 | C5–H18 | 2.030 | 1.868 | 0.0784 | 0.0058 |
| CC(=O)C[C@@H]1COOO1 | C5–H15 | 2.054 | 1.808 | 0.1255 | 0.0136 |
| Nc1ccc(-c2ccc(C3CC3)[nH]2)cc1 | N1–H17 | 1.902 | 2.094 | -0.0650 | 0.0069 |